# Reaction enthalpies from bond strengths (calculated, gas phase, 298.15 K, bond dissociation enthalpies in kJ/mol, from a machine-learned potential, ±2 kJ/mol)

[N-]=[N+]=CC(=O)CN + CCl -> CC=[N+]=[N-] + NCC(=O)Cl; broken C-C in [N-]=[N+]=CC(=O)CN 365.1, C-Cl in CCl 349.7; formed C-C in CC=[N+]=[N-] 360.4, C-Cl in NCC(=O)Cl 353.3; ΔH 714.8 - 713.7 = 1.1 kJ/mol

FC(F)C1C=COC1 + BrBr -> FC(F)Br + BrC1C=COC1; broken C-C in FC(F)C1C=COC1 325.8, Br-Br in BrBr 192.5; formed C-Br in FC(F)Br 292.7, C-Br in BrC1C=COC1 229.6; ΔH 518.3 - 522.3 = -4.0 kJ/mol

CC(=O)c1ccnc(C(F)(F)F)n1 + CCl -> CC(C)=O + FC(F)(F)c1nccc(Cl)n1; broken C-C in CC(=O)c1ccnc(C(F)(F)F)n1 389.6, C-Cl in CCl 349.7; formed C-C in CC(C)=O 352.2, C-Cl in FC(F)(F)c1nccc(Cl)n1 386.2; ΔH 739.3 - 738.4 = 0.9 kJ/mol